Bond lengths and angles (computed, isolated molecules, atoms numbered as in the SMILES, hydrogens last):

CCC(F)(F)S[C@H]1CCCC[C@@H]1[N+](=O)[O-]

| bond | length (Å) |
| --- | --- |
| C1-C2 | 1.519 |
| C2-C3 | 1.509 |
| C3-F4 | 1.364 |
| C3-F5 | 1.357 |
| C3-S6 | 1.818 |
| S6-C7 | 1.822 |
| C7-C8 | 1.528 |
| C8-C9 | 1.525 |
| C9-C10 | 1.523 |
| C10-C11 | 1.524 |
| C11-C12 | 1.525 |
| C12-N13 | 1.503 |
| N13=O14 | 1.219 |
| N13-O15 | 1.223 |
| C12-C7 | 1.522 |

| angle | value (degrees) |
| --- | --- |
| C1-C2-C3 | 113.4 |
| C2-C3-F4 | 108.9 |
| C2-C3-F5 | 109.9 |
| C2-C3-S6 | 116.8 |
| F4-C3-F5 | 106.5 |
| F4-C3-S6 | 109.3 |
| F5-C3-S6 | 105.0 |
| C3-S6-C7 | 99.5 |
| S6-C7-C8 | 111.2 |
| S6-C7-C12 | 109.6 |
| C8-C7-C12 | 109.8 |
| C7-C8-C9 | 111.4 |
| C8-C9-C10 | 110.8 |
| C9-C10-C11 | 110.7 |

CCC(F)(F)c1cc(OC(F)(F)F)c(C)s1

| bond | length (Å) |
| --- | --- |
| C1-C2 | 1.520 |
| C2-C3 | 1.512 |
| C3-F4 | 1.367 |
| C3-F5 | 1.364 |
| C3-C6 | 1.497 |
| C6:C7 | 1.361 |
| C7:C8 | 1.420 |
| C8-O9 | 1.393 |
| O9-C10 | 1.350 |
| C10-F11 | 1.333 |
| C10-F12 | 1.318 |
| C10-F13 | 1.334 |
| C8:C14 | 1.364 |
| C14-C15 | 1.492 |
| C14:S16 | 1.719 |
| S16:C6 | 1.721 |

| angle | value (degrees) |
| --- | --- |
| C1-C2-C3 | 113.0 |
| C2-C3-F4 | 108.3 |
| C2-C3-F5 | 109.2 |
| C2-C3-C6 | 115.3 |
| F4-C3-F5 | 106.4 |
| F4-C3-C6 | 109.1 |
| F5-C3-C6 | 108.1 |
| C3-C6-C7 | 127.2 |
| C3-C6-S16 | 120.8 |
| C7-C6-S16 | 111.9 |
| C6-C7-C8 | 110.9 |
| C7-C8-O9 | 122.7 |
| C7-C8-C14 | 115.2 |
| O9-C8-C14 | 122.0 |

CCC(F)(F)c1ncccc1[N+](=O)[O-]

| bond | length (Å) |
| --- | --- |
| C1-C2 | 1.521 |
| C2-C3 | 1.509 |
| C3-F4 | 1.356 |
| C3-F5 | 1.365 |
| C3-C6 | 1.522 |
| C6:N7 | 1.331 |
| N7:C8 | 1.332 |
| C8:C9 | 1.390 |
| C9:C10 | 1.384 |
| C10:C11 | 1.384 |
| C11-N12 | 1.465 |
| N12=O13 | 1.220 |
| N12-O14 | 1.221 |
| C11:C6 | 1.393 |

| angle | value (degrees) |
| --- | --- |
| C1-C2-C3 | 112.3 |
| C2-C3-F4 | 109.9 |
| C2-C3-F5 | 110.8 |
| C2-C3-C6 | 113.8 |
| F4-C3-F5 | 105.6 |
| F4-C3-C6 | 107.9 |
| F5-C3-C6 | 108.5 |
| C3-C6-N7 | 115.0 |
| C3-C6-C11 | 124.0 |
| N7-C6-C11 | 120.9 |
| C6-N7-C8 | 118.8 |
| N7-C8-C9 | 123.5 |
| C8-C9-C10 | 118.2 |
| C9-C10-C11 | 117.9 |

CC[C@H](F)C(C)(C)[C@](C)(N)c1nnsn1

| bond | length (Å) |
| --- | --- |
| C1-C2 | 1.523 |
| C2-C3 | 1.515 |
| C3-F4 | 1.406 |
| C3-C5 | 1.540 |
| C5-C6 | 1.531 |
| C5-C7 | 1.531 |
| C5-C8 | 1.579 |
| C8-C9 | 1.526 |
| C8-N10 | 1.464 |
| C8-C11 | 1.519 |
| C11:N12 | 1.374 |
| N12:N13 | 1.292 |
| N13:S14 | 1.652 |
| S14:N15 | 1.616 |
| N15:C11 | 1.319 |

| angle | value (degrees) |
| --- | --- |
| C1-C2-C3 | 111.6 |
| C2-C3-F4 | 107.1 |
| C2-C3-C5 | 116.6 |
| F4-C3-C5 | 108.2 |
| C3-C5-C6 | 109.0 |
| C3-C5-C7 | 109.3 |
| C3-C5-C8 | 109.6 |
| C6-C5-C7 | 108.9 |
| C6-C5-C8 | 109.2 |
| C7-C5-C8 | 110.8 |
| C5-C8-C9 | 111.8 |
| C5-C8-N10 | 109.0 |
| C5-C8-C11 | 110.0 |
| C9-C8-N10 | 107.5 |